Reaction enthalpies from bond strengths, computed (gas phase, 298.15 K, bond dissociation enthalpies in kJ/mol, from a machine-learned potential, ±2 kJ/mol)

CC(C)(C)N1CCC(F)CC1 + methane, C → neopentane, CC(C)(C)C + FC1CCNCC1: ΔH -10.2 kJ/mol
  broken: C-N in CC(C)(C)N1CCC(F)CC1 316.9, C-H in methane, C 438.0
  formed: C-C in neopentane, CC(C)(C)C 366.4, N-H in FC1CCNCC1 398.7